# Geometry, computed (isolated molecules, Å, at the energy minimum)

## COC(=O)NC(=O)[C@H]1C[C@H](F)C[C@H](CN)C1, C10H17FN2O3

Rotational constants (GHz): 0.776, 0.340, 0.255

33
C10H17FN2O3
C -4.5923 0.1025 -0.0926
O -3.7171 -0.8224 -0.7490
C -2.4271 -0.6966 -0.4057
O -2.0090 0.1102 0.3882
N -1.6963 -1.6229 -1.1090
C -0.3211 -1.8966 -1.1066
O 0.0662 -2.7618 -1.8577
C 0.5800 -1.0792 -0.2146
C 1.9116 -1.8045 0.0321
C 3.0616 -0.8200 0.1885
F 4.0822 -1.4489 0.9019
C 2.6287 0.4276 0.9189
C 1.5939 1.2118 0.0928
C 0.6541 1.9539 1.0401
N -0.3194 2.7727 0.3205
C 0.8363 0.2873 -0.8703
H -4.3095 1.1236 -0.3327
H -5.5814 -0.1200 -0.4739
H -4.5530 -0.0404 0.9835
H -2.2161 -2.2011 -1.7509
H 0.0556 -0.9027 0.7235
H 2.1144 -2.4948 -0.7834
H 1.8555 -2.3847 0.9538
H 3.4909 -0.5597 -0.7807
H 3.4959 1.0473 1.1437
H 2.1926 0.1223 1.8752
H 2.1039 1.9649 -0.5106
H 1.2622 2.6049 1.6707
H 0.1740 1.2269 1.7051
H -1.1654 2.2377 0.1760
H -0.5794 3.5738 0.8776
H 1.4203 0.1242 -1.7787
H -0.0931 0.7647 -1.1757

## COC(=O)NC(=O)[C@H]1C[C@H](F)C[C@@H](CN)C1, C10H17FN2O3

Rotational constants (GHz): 0.998, 0.276, 0.235

33
C10H17FN2O3
C 0.3731 0.5028 5.4112
O 1.3164 0.5277 4.3338
C 0.7655 0.3253 3.1253
O -0.4066 0.1432 2.9297
N 1.7680 0.3702 2.1805
C 1.7148 0.1618 0.7999
O 2.7612 0.1987 0.1912
C 0.3773 -0.0525 0.1364
C -0.3135 1.3085 -0.0341
C -1.6172 1.1688 -0.7938
F -2.5117 0.4495 0.0079
C -1.4609 0.4382 -2.1079
C -0.7739 -0.9113 -1.9261
C -0.6080 -1.6386 -3.2554
N 0.2520 -0.8929 -4.1754
C 0.5652 -0.7270 -1.2181
H -0.3864 1.2657 5.2656
H 0.9527 0.7018 6.3045
H -0.1034 -0.4717 5.4707
H 2.7006 0.5301 2.5286
H -0.2504 -0.6636 0.7839
H 0.3417 1.9775 -0.5986
H -0.5164 1.7603 0.9360
H -2.0677 2.1507 -0.9460
H -2.4467 0.3073 -2.5578
H -0.8692 1.0536 -2.7883
H -1.4125 -1.5370 -1.2951
H -0.2439 -2.6537 -3.0556
H -1.5877 -1.7351 -3.7261
H 0.1780 -1.2747 -5.1077
H 1.2222 -0.9830 -3.9058
H 1.0600 -1.6922 -1.0862
H 1.2273 -0.1086 -1.8273

## COC(=O)NC(=O)[C@H]1CC[C@@H](Cl)C1, C8H12ClNO3

Rotational constants (GHz): 1.202, 0.355, 0.305

25
C8H12ClNO3
C -0.0430 -1.0344 -4.3102
O 0.3982 0.0293 -3.4575
C 0.3756 -0.2746 -2.1509
O 0.0256 -1.3338 -1.7000
N 0.8167 0.8225 -1.4433
C 0.9792 0.9932 -0.0668
O 1.4322 2.0483 0.3167
C 0.5338 -0.1145 0.8541
C 1.0112 0.1385 2.2989
C -0.2088 0.7070 3.0198
C -1.3289 -0.1188 2.4162
Cl -2.9575 0.5246 2.7639
C -1.0221 -0.1347 0.9224
H 0.5907 -1.9069 -4.1813
H 0.0389 -0.6454 -5.3178
H -1.0714 -1.2978 -4.0807
H 1.0852 1.6275 -1.9876
H 0.8975 -1.0598 0.4613
H 1.2997 -0.8118 2.7488
H 1.8654 0.8085 2.3306
H -0.3519 1.7547 2.7512
H -0.1585 0.6281 4.1034
H -1.3206 -1.1275 2.8255
H -1.4461 -0.9908 0.4073
H -1.4411 0.7684 0.4759

## COC(=O)NC(=O)c1nc(O)c(S(=O)(=O)c2ccc[nH]2)s1, C10H9N3O6S2

Rotational constants (GHz): 0.617, 0.117, 0.111

30
C10H9N3O6S2
C -5.3318 3.4874 -2.0173
O -4.3823 2.6974 -1.2911
C -3.1058 2.9436 -1.6283
O -2.7390 3.7338 -2.4469
N -2.2986 2.1165 -0.8563
C -0.9250 2.0861 -0.8797
O -0.1891 2.7547 -1.5615
C -0.3813 1.0809 0.0823
N -1.1259 0.3148 0.8366
C -0.3378 -0.4862 1.5997
O -0.9310 -1.3325 2.4293
C 1.0220 -0.3056 1.4084
S 2.2736 -1.2046 2.1948
O 1.5846 -1.9832 3.1908
O 3.3394 -0.3161 2.5437
C 2.9189 -2.2772 1.0110
C 2.4249 -3.4471 0.4727
C 3.3527 -3.8600 -0.5080
C 4.3725 -2.9296 -0.5345
N 4.0948 -1.9670 0.3825
S 1.3112 0.9161 0.2358
H -5.2640 3.2730 -3.0801
H -5.1466 4.5446 -1.8506
H -6.3009 3.1998 -1.6280
H -2.7511 1.4888 -0.2078
H -0.2306 -1.7746 2.9417
H 1.5107 -3.9346 0.7625
H 3.2904 -4.7400 -1.1227
H 5.2700 -2.8904 -1.1247
H 4.6751 -1.1891 0.6458

## COC(=O)NC(=O)c1nnc(C(C)(C)C)c(C(F)(F)F)c1C(=O)O, C13H14F3N3O5

Rotational constants (GHz): 0.406, 0.142, 0.112

38
C13H14F3N3O5
C 1.4613 5.7844 3.0991
O 1.3065 4.6109 2.2924
C 0.5103 3.6789 2.8437
O -0.0430 3.7722 3.8997
N 0.4584 2.5996 1.9716
C -0.3102 1.4734 2.1373
O -1.0629 1.2496 3.0518
C -0.1437 0.4932 1.0023
N 0.5683 0.9117 -0.0329
N 0.6400 0.1853 -1.1290
C 0.0545 -1.0168 -1.2234
C 0.1737 -1.5954 -2.6433
C -1.0460 -2.4162 -3.0782
C 0.2873 -0.4304 -3.6404
C 1.4618 -2.4226 -2.7478
C -0.5590 -1.5851 -0.0780
C -1.0354 -3.0263 0.0051
F -2.2615 -3.1807 -0.4878
F -1.0585 -3.4538 1.2677
F -0.2144 -3.8544 -0.6451
C -0.7098 -0.7833 1.0477
C -1.5031 -1.2056 2.2604
O -2.6993 -1.2516 2.2555
O -0.7121 -1.5365 3.2822
H 1.9255 5.5295 4.0478
H 2.0991 6.4453 2.5246
H 0.4946 6.2443 3.2836
H 0.9852 2.6562 1.1118
H -1.1097 -3.3898 -2.6094
H -0.9726 -2.5812 -4.1522
H -1.9735 -1.8748 -2.8904
H -0.5707 0.2377 -3.5654
H 1.1871 0.1552 -3.4858
H 0.3066 -0.8503 -4.6456
H 2.3237 -1.8053 -2.4954
H 1.4512 -3.2918 -2.0966
H 1.5793 -2.7664 -3.7757
H -1.2889 -1.7091 4.0383

## COC(=O)N[C@H](c1nn[nH]n1)C(C)(C)C, C8H15N5O2

Rotational constants (GHz): 0.823, 0.430, 0.335

30
C8H15N5O2
C -0.3048 2.7233 3.5589
O -0.8381 1.7947 2.6127
C 0.0095 1.4940 1.6072
O 1.1200 1.9605 1.4893
N -0.5581 0.5871 0.7749
C 0.0836 0.2039 -0.4652
C -0.8953 0.3990 -1.5797
N -2.2188 0.1302 -1.4629
N -2.7604 0.4136 -2.6196
N -1.7679 0.8307 -3.3770
N -0.5832 0.8505 -2.7873
C 0.6733 -1.2303 -0.4155
C 1.3391 -1.5439 -1.7533
C 1.7269 -1.2680 0.6892
C -0.4125 -2.2615 -0.1220
H 0.5857 2.3162 4.0304
H -0.0531 3.6615 3.0719
H -1.0902 2.8717 4.2910
H -1.5325 0.3753 0.9040
H 0.9112 0.8961 -0.6206
H -1.9095 1.1264 -4.3277
H 2.0762 -0.7833 -2.0146
H 1.8509 -2.5042 -1.6908
H 0.6138 -1.6025 -2.5645
H 2.1789 -2.2592 0.7320
H 2.5135 -0.5352 0.5085
H 1.2853 -1.0545 1.6617
H -1.1936 -2.2562 -0.8821
H -0.8777 -2.0774 0.8467
H 0.0278 -3.2585 -0.0958